Electron affinities of radicals (calculated, gas phase, 298.15 K, from a machine-learned potential, ±1.9 kJ/mol):

| radical | anion | electron affinity (kJ/mol) |
| --- | --- | --- |
| CS(=O)C[C](O)C#N | CS(=O)C[C-](O)C#N | 152 |
| CS(=O)[CH]C(O)C#N | CS(=O)[CH-]C(O)C#N | 251 |
| [CH2]S(=O)CC(O)C#N | [CH2-]S(=O)CC(O)C#N | 253 |
| CSCC([O])C#N | CSCC([O-])C#N | 303 |
| CS(=O)CC([O])C#N | CS(=O)CC([O-])C#N | 336 |